Bonds broken and formed, computed (gas phase, 298.15 K, bond dissociation enthalpies in kcal/mol, machine-learned potential, ±0.5 kcal/mol)

FC(F)C1CC1CCl + Cl → FC(F)Cl + ClCC1CC1
Broken: C-C in FC(F)C1CC1CCl 104.5, Cl-H in Cl 103.0
Formed: C-Cl in FC(F)Cl 86.2, C-H in ClCC1CC1 109.0
ΔH = 207.5 - 195.2 = 12.3 kcal/mol